Computed conformers (isolated molecules, atoms numbered as in the SMILES, hydrogens last, machine-learned potential, ±0.4 kJ/mol)

**C=Cc1ccc(OCN2CC[C@H]3CN[C@H]32)c(C)n1**

conformer: shape, energy above the lowest (kJ/mol)
1: C1-C2-C3-C4 1°; C5-C6-O7-C8 3°; C6-O7-C8-N9 176°; O7-C8-N9-C10 -64°, 0.0
2: C1-C2-C3-C4 -2°; C5-C6-O7-C8 -3°; C6-O7-C8-N9 71°; O7-C8-N9-C10 68°, 3.5
3: C1-C2-C3-C4 179°; C5-C6-O7-C8 -7°; C6-O7-C8-N9 -175°; O7-C8-N9-C10 69°, 5.9
4: C1-C2-C3-C4 -1°; C5-C6-O7-C8 6°; C6-O7-C8-N9 174°; O7-C8-N9-C10 172°, 7.4
5: C1-C2-C3-C4 5°; C5-C6-O7-C8 -7°; C6-O7-C8-N9 -174°; O7-C8-N9-C10 70°, 9.2

**FC(F)(F)O[C@]12CCOC[C@@]1(COc1ncc(Br)[nH]1)CC[C@@H](Br)C2**

1: F1-C2-O5-C6 46°; C2-O5-C6-C7 -70°; C10-C11-C12-O13 58°; C11-C12-O13-C14 109°; C12-O13-C14-N15 -3°; O5 on C6 equatorial; C24 on C6 axial; C12 on C11 axial; C20 on C11 equatorial; O5 on C6 axial; C7 on C6 equatorial; C10 on C11 axial; C12 on C11 equatorial; Br23 on C22 equatorial, 0.0
2: F1-C2-O5-C6 74°; C2-O5-C6-C7 -34°; C10-C11-C12-O13 168°; C11-C12-O13-C14 -101°; C12-O13-C14-N15 0°; O5 on C6 equatorial; C24 on C6 axial; C12 on C11 axial; C20 on C11 equatorial; O5 on C6 axial; C7 on C6 equatorial; C10 on C11 axial; C12 on C11 equatorial; Br23 on C22 equatorial, 5.1
3: F1-C2-O5-C6 -47°; C2-O5-C6-C7 -36°; C10-C11-C12-O13 83°; C11-C12-O13-C14 -105°; C12-O13-C14-N15 5°; O5 on C6 equatorial; C24 on C6 axial; C12 on C11 axial; C20 on C11 equatorial; O5 on C6 axial; C7 on C6 equatorial; C10 on C11 axial; C12 on C11 equatorial; Br23 on C22 equatorial, 7.4
4: F1-C2-O5-C6 74°; C2-O5-C6-C7 -35°; C10-C11-C12-O13 -63°; C11-C12-O13-C14 -179°; C12-O13-C14-N15 -1°; O5 on C6 equatorial; C24 on C6 axial; C12 on C11 axial; C20 on C11 equatorial; O5 on C6 axial; C7 on C6 equatorial; C10 on C11 axial; C12 on C11 equatorial; Br23 on C22 equatorial, 8.6

**COc1ccc(C(C)=O)c2c1NC[C@H]2C**

1: C1-O2-C3-C4 0°; C5-C6-C7-C8 1°, 0.0
2: C1-O2-C3-C4 -1°; C5-C6-C7-C8 -20°, 8.9
3: C1-O2-C3-C4 1°; C5-C6-C7-C8 132°, 18.8
4: C1-O2-C3-C4 -105°; C5-C6-C7-C8 -21°, 19.1

**CP(C)C1(NC(=O)c2cccc3c2CCCCN3)CCCCC1**

1: C1-P2-C4-N5 -49°; P2-C4-N5-C6 179°; C4-N5-C6-O7 4°; N5-C6-C8-C9 -106°; P2 on C4 axial; N5 on C4 equatorial, 0.0
2: C1-P2-C4-N5 45°; P2-C4-N5-C6 -84°; C4-N5-C6-O7 -1°; N5-C6-C8-C9 -51°, 1.2
3: C1-P2-C4-N5 -44°; P2-C4-N5-C6 85°; C4-N5-C6-O7 1°; N5-C6-C8-C9 59°, 10.2
4: C1-P2-C4-N5 172°; P2-C4-N5-C6 78°; C4-N5-C6-O7 4°; N5-C6-C8-C9 69°, 12.4
5: C1-P2-C4-N5 -46°; P2-C4-N5-C6 -180°; C4-N5-C6-O7 5°; N5-C6-C8-C9 -106°, 12.6

**COC(=O)c1cccc2c1[C@H](C(C)=O)CCC2**

1: C1-O2-C3-O4 1°; O2-C3-C5-C6 -27°; C10-C11-C12-C13 155°, 0.0
2: C1-O2-C3-O4 2°; O2-C3-C5-C6 -148°; C10-C11-C12-C13 -15°, 5.7
3: C1-O2-C3-O4 -6°; O2-C3-C5-C6 139°; C10-C11-C12-C13 -39°, 6.5
4: C1-O2-C3-O4 -4°; O2-C3-C5-C6 150°; C10-C11-C12-C13 159°, 9.0
5: C1-O2-C3-O4 -1°; O2-C3-C5-C6 -30°; C10-C11-C12-C13 -29°, 10.7

**O=C(B(O)O)[C@]1(Cc2ccccc2)CS1**

1: O1-C2-B3-O4 3°; C2-B3-O4-H16 -1°; C2-B3-O5-H17 7°; O1-C2-C6-C7 103°; C2-C6-C7-C8 58°; hydrogen bond O4-H···O1 2.20 Å, 0.0
2: O1-C2-B3-O4 5°; C2-B3-O4-H16 0°; C2-B3-O5-H17 176°; O1-C2-C6-C7 -133°; C2-C6-C7-C8 59°; hydrogen bond O4-H···O1 2.22 Å, 4.9
3: O1-C2-B3-O4 -53°; C2-B3-O4-H16 177°; C2-B3-O5-H17 -176°; O1-C2-C6-C7 -1°; C2-C6-C7-C8 -85°, 12.2
4: O1-C2-B3-O4 7°; C2-B3-O4-H16 180°; C2-B3-O5-H17 -178°; O1-C2-C6-C7 125°; C2-C6-C7-C8 -56°, 26.2